# Calculated weakest bonds of unstable molecules (gas phase, 298.15 K, from a machine-learned potential, ±0.5 kcal/mol)

molecule               weakest bond  bond dissociation enthalpy (kcal/mol)
OCC=CCOO               O-O           44.8
O=[N+]([O-])OCc1cccs1  N-O           42.1